Conformers (calculated, gas phase, atoms numbered as in the SMILES, hydrogens last, from a machine-learned potential, ±0.4 kJ/mol)

**C=CC[C@@H](OC(C)=O)C(C)C**

conformer: shape | energy above the lowest (kJ/mol)
1: C1-C2-C3-C4 -125°; C2-C3-C4-O5 -64°; C3-C4-O5-C6 -84°; C4-O5-C6-C7 -180°; C3-C4-C9-C10 58° | 0.0
2: C1-C2-C3-C4 115°; C2-C3-C4-O5 -63°; C3-C4-O5-C6 -79°; C4-O5-C6-C7 -180°; C3-C4-C9-C10 55° | 2.1
3: C1-C2-C3-C4 7°; C2-C3-C4-O5 73°; C3-C4-O5-C6 -130°; C4-O5-C6-C7 179°; C3-C4-C9-C10 178° | 3.2
4: C1-C2-C3-C4 118°; C2-C3-C4-O5 60°; C3-C4-O5-C6 -129°; C4-O5-C6-C7 -180°; C3-C4-C9-C10 -175° | 3.8
5: C1-C2-C3-C4 131°; C2-C3-C4-O5 173°; C3-C4-O5-C6 -151°; C4-O5-C6-C7 -179°; C3-C4-C9-C10 81° | 7.7

**C=CC[C@@H](OC(C)=O)SC**

1: C1-C2-C3-C4 11°; C2-C3-C4-O5 69°; C3-C4-O5-C6 -133°; C4-O5-C6-C7 -180°; C3-C4-S9-C10 176° | 0.0
2: C1-C2-C3-C4 -123°; C2-C3-C4-O5 -63°; C3-C4-O5-C6 -87°; C4-O5-C6-C7 -179°; C3-C4-S9-C10 169° | 1.9
3: C1-C2-C3-C4 120°; C2-C3-C4-O5 -54°; C3-C4-O5-C6 -79°; C4-O5-C6-C7 179°; C3-C4-S9-C10 173° | 2.0
4: C1-C2-C3-C4 -113°; C2-C3-C4-O5 179°; C3-C4-O5-C6 -88°; C4-O5-C6-C7 -179°; C3-C4-S9-C10 -55° | 2.5
5: C1-C2-C3-C4 129°; C2-C3-C4-O5 -179°; C3-C4-O5-C6 -89°; C4-O5-C6-C7 -179°; C3-C4-S9-C10 -50° | 2.7

**C=CCC[C@@H](CC#N)OC(C)=O**

1: C1-C2-C3-C4 115°; C2-C3-C4-C5 -64°; C3-C4-C5-C6 176°; C4-C5-C6-C7 58°; C4-C5-O9-C10 160° | 0.0
2: C1-C2-C3-C4 -123°; C2-C3-C4-C5 57°; C3-C4-C5-C6 58°; C4-C5-C6-C7 53°; C4-C5-O9-C10 160° | 1.1
3: C1-C2-C3-C4 116°; C2-C3-C4-C5 -62°; C3-C4-C5-C6 178°; C4-C5-C6-C7 -63°; C4-C5-O9-C10 158° | 1.3
4: C1-C2-C3-C4 118°; C2-C3-C4-C5 179°; C3-C4-C5-C6 176°; C4-C5-C6-C7 -64°; C4-C5-O9-C10 157° | 4.1
5: C1-C2-C3-C4 1°; C2-C3-C4-C5 -180°; C3-C4-C5-C6 177°; C4-C5-C6-C7 -63°; C4-C5-O9-C10 158° | 4.6

**C=CCC[C@@H](OC(C)=O)C(=C)C**

1: C1-C2-C3-C4 123°; C2-C3-C4-C5 -64°; C3-C4-C5-O6 -180°; C4-C5-O6-C7 -84°; C5-O6-C7-C8 -179° | 0.0
2: C1-C2-C3-C4 117°; C2-C3-C4-C5 -179°; C3-C4-C5-O6 180°; C4-C5-O6-C7 -85°; C5-O6-C7-C8 180° | 2.1
3: C1-C2-C3-C4 119°; C2-C3-C4-C5 176°; C3-C4-C5-O6 -64°; C4-C5-O6-C7 -84°; C5-O6-C7-C8 179° | 2.7
4: C1-C2-C3-C4 110°; C2-C3-C4-C5 63°; C3-C4-C5-O6 62°; C4-C5-O6-C7 -116°; C5-O6-C7-C8 179° | 4.5
5: C1-C2-C3-C4 -119°; C2-C3-C4-C5 -179°; C3-C4-C5-O6 64°; C4-C5-O6-C7 -120°; C5-O6-C7-C8 -178° | 4.8

**C=CCC[C@@H](OC(C)=O)[S@@](C)=O**

1: C1-C2-C3-C4 118°; C2-C3-C4-C5 179°; C3-C4-C5-O6 65°; C4-C5-O6-C7 -135°; C5-O6-C7-C8 178° | 0.0
2: C1-C2-C3-C4 117°; C2-C3-C4-C5 176°; C3-C4-C5-O6 63°; C4-C5-O6-C7 -134°; C5-O6-C7-C8 178° | 0.0
3: C1-C2-C3-C4 11°; C2-C3-C4-C5 70°; C3-C4-C5-O6 64°; C4-C5-O6-C7 -137°; C5-O6-C7-C8 177° | 1.6
4: C1-C2-C3-C4 118°; C2-C3-C4-C5 179°; C3-C4-C5-O6 74°; C4-C5-O6-C7 -143°; C5-O6-C7-C8 -179° | 1.8
5: C1-C2-C3-C4 118°; C2-C3-C4-C5 -178°; C3-C4-C5-O6 76°; C4-C5-O6-C7 -135°; C5-O6-C7-C8 -178° | 2.0

**C=CCC[C@@H](OC(C)=O)c1ccccc1**

1: C1-C2-C3-C4 125°; C2-C3-C4-C5 -63°; C3-C4-C5-O6 178°; C4-C5-O6-C7 -83°; C5-O6-C7-C8 -179° | 0.0
2: C1-C2-C3-C4 -118°; C2-C3-C4-C5 -179°; C3-C4-C5-O6 63°; C4-C5-O6-C7 -157°; C5-O6-C7-C8 -176° | 2.1
3: C1-C2-C3-C4 -118°; C2-C3-C4-C5 -176°; C3-C4-C5-O6 179°; C4-C5-O6-C7 -83°; C5-O6-C7-C8 -179° | 2.5
4: C1-C2-C3-C4 112°; C2-C3-C4-C5 58°; C3-C4-C5-O6 59°; C4-C5-O6-C7 -156°; C5-O6-C7-C8 -176° | 2.9
5: C1-C2-C3-C4 120°; C2-C3-C4-C5 178°; C3-C4-C5-O6 -59°; C4-C5-O6-C7 -83°; C5-O6-C7-C8 180° | 4.1